**Tautomeric equilibria (computed, gas phase, 298.15 K, machine-learned potential, ±0.018 eV)**

tautomer A: tautomer B, ΔH (A to B) (eV), ΔG (A to B) (eV)
O=C1OC(F)CC1=CO: O=CC1CC(F)OC1=O, 0.032, -0.004
O=CC1=C(O)OC(F)C1: O=CC1CC(F)OC1=O, -0.372, -0.413
C=CC(CO)N=CC: C=CNC(C=C)CO, 0.236, 0.281